Relaxed molecules, computed positions (Å). Atoms in the order of the SMILES, hydrogens last

**O=[N+]([O-])c1ccc([C@@H]2C[C@@H]2Cl)cc1**

Double bond: O1=N2
Aromatic bonds: C4:C5, C4:C13, C5:C6, C6:C7, C7:C12, C12:C13

Angles: O1–N2–O3 125°, O1–N2–C4 118°, O3–N2–C4 118°, N2–C4–C5 119°, N2–C4–C13 119°, C5–C4–C13 122°, C4–C5–C6 118°, C5–C6–C7 121°, C6–C7–C8 119°, C6–C7–C12 119°, C8–C7–C12 122°, C7–C8–C9 121°, C7–C8–C10 121°, C9–C8–C10 59°, C8–C9–C10 60°, C8–C10–C9 60°, C8–C10–Cl11 119°, C9–C10–Cl11 119°, C7–C12–C13 121°, C4–C13–C12 118°

| atom | x (Å) | y (Å) | z (Å) |
| --- | --- | --- | --- |
| O1 | -1.200 | 3.214 | 2.809 |
| N2 | -1.317 | 3.129 | 1.595 |
| O3 | -1.747 | 4.016 | 0.873 |
| C4 | -0.915 | 1.869 | 0.958 |
| C5 | -1.044 | 1.743 | -0.417 |
| C6 | -0.665 | 0.549 | -1.007 |
| C7 | -0.164 | -0.505 | -0.237 |
| C8 | 0.215 | -1.778 | -0.908 |
| C9 | 1.383 | -2.599 | -0.428 |
| C10 | 1.474 | -1.872 | -1.728 |
| Cl11 | 2.528 | -0.481 | -1.849 |
| C12 | -0.047 | -0.342 | 1.141 |
| C13 | -0.423 | 0.848 | 1.752 |
| H14 | -1.429 | 2.568 | -0.996 |
| H15 | -0.745 | 0.430 | -2.079 |
| H16 | -0.619 | -2.329 | -1.324 |
| H17 | 1.966 | -2.191 | 0.385 |
| H18 | 1.309 | -3.676 | -0.452 |
| H19 | 1.446 | -2.429 | -2.650 |
| H20 | 0.335 | -1.153 | 1.745 |
| H21 | -0.342 | 0.989 | 2.818 |

**O=C1NC(=O)[C@@H](CCO)[C@@H]1O**

Double bonds: O1=C2, C4=O5

Angles: O1–C2–N3 127°, O1–C2–C10 126°, N3–C2–C10 107°, C2–N3–C4 113°, N3–C4–O5 125°, N3–C4–C6 107°, O5–C4–C6 128°, C4–C6–C7 113°, C4–C6–C10 103°, C7–C6–C10 117°, C6–C7–C8 113°, C7–C8–O9 113°, C2–C10–C6 105°, C2–C10–O11 111°, C6–C10–O11 112°

| atom | x (Å) | y (Å) | z (Å) |
| --- | --- | --- | --- |
| O1 | 2.875 | 1.016 | 1.448 |
| C2 | 2.130 | 0.490 | 0.660 |
| N3 | 2.458 | -0.070 | -0.553 |
| C4 | 1.349 | -0.402 | -1.329 |
| O5 | 1.400 | -0.937 | -2.403 |
| C6 | 0.109 | 0.071 | -0.579 |
| C7 | -1.073 | -0.871 | -0.730 |
| C8 | -2.362 | -0.305 | -0.155 |
| O9 | -2.330 | -0.159 | 1.253 |
| C10 | 0.630 | 0.315 | 0.832 |
| O11 | 0.046 | 1.446 | 1.432 |
| H12 | 3.404 | -0.164 | -0.888 |
| H13 | -0.137 | 1.050 | -1.005 |
| H14 | -0.850 | -1.821 | -0.240 |
| H15 | -1.212 | -1.077 | -1.792 |
| H16 | -3.180 | -0.990 | -0.367 |
| H17 | -2.596 | 0.649 | -0.640 |
| H18 | -1.774 | 0.595 | 1.474 |
| H19 | 0.473 | -0.578 | 1.448 |
| H20 | 0.640 | 1.741 | 2.132 |